Calculated geometry (isolated molecules, Å, at the energy minimum)

30
C13H15NO
H -0.2946 -1.8615 -1.8409
C -2.2452 2.1088 2.0142
N -2.9222 2.9903 4.3566
C 0.2759 -1.1211 -1.2653
H -0.2076 2.7614 2.1931
O 0.1926 0.1430 -1.9043
C -1.5146 1.1593 -0.5026
H -3.5474 0.4927 -0.6587
H 3.5409 -2.2338 1.2432
C -2.8177 0.9985 -0.0401
H 1.3127 -2.9781 0.4035
H 3.2472 0.0622 -0.5888
H 4.1765 -2.2555 -0.4102
H -1.1125 1.5081 -2.5748
C -2.6197 2.5957 3.3105
C -0.9328 2.2689 1.5619
H 2.1700 -1.5411 -2.1579
C -1.1120 0.6724 -1.8747
H -0.1606 -1.0670 -0.2603
C -0.5757 1.7968 0.3090
C 2.6225 -0.7301 -0.1841
H 0.4391 1.9064 -0.0471
C 3.2932 -2.0683 0.1979
C -3.1907 1.4728 1.2104
H 2.2140 -3.7163 -0.9345
C 2.0570 -2.7980 -0.3737
H 2.0306 -0.3329 0.6424
H -1.8393 -0.0662 -2.2312
C 1.7216 -1.5132 -1.1640
H -4.2012 1.3459 1.5708

Structure: N#Cc1ccc(COCC2CCC2)cc1

35
C12H22O
H 0.6535 1.2676 3.2268
H 1.4545 -1.3023 0.3589
H -0.0021 2.3751 0.9067
H 0.4970 -2.3300 -1.7081
C -2.2656 -0.0922 1.9278
H 3.1641 -1.6299 -1.2098
H 1.5621 0.1973 -3.0068
C 0.7604 0.6688 -0.1607
C -0.6981 -0.5326 -1.9140
H -1.7069 1.9146 2.4871
H -1.7827 -1.0715 1.8991
H -1.6716 -1.0227 -1.9929
C 0.1442 0.8123 2.3755
H 1.6422 1.9233 1.3057
O -1.6245 0.8949 -0.2386
H 0.4559 -0.2371 2.3764
C -2.6797 0.3550 0.5305
H -3.1577 -0.4775 -0.0010
C 0.3950 -1.4848 -2.3958
H 1.0017 1.3565 -0.9786
H 2.6113 -0.0440 0.6902
H 0.0680 -1.9064 -3.3475
C -1.3616 0.8930 2.6701
C 1.7471 -0.7998 -2.6003
H -0.7315 0.3369 -2.5760
H -3.4094 1.1607 0.6087
C 1.8776 -0.3789 -0.0461
H -1.4903 0.7118 3.7392
H 2.3156 -1.3331 -3.3640
C 2.6202 -0.6925 -1.3474
H 3.3776 0.0749 -1.5221
H -3.1903 -0.2356 2.4924
C 0.6452 1.5218 1.1083
C -0.5638 -0.0209 -0.4877
H -0.6576 -0.8729 0.1940

Structure: C1CCO[C@H]2CCCCC[C@@H]2CC1

15
C6H8S
H 1.6855 0.6061 2.7674
H 0.5065 -1.2645 1.6170
H 1.9573 -0.8188 0.7448
H -1.5920 -1.5113 0.1925
C -0.7976 0.4593 -2.3806
C -1.6265 -0.4062 -1.7298
C 0.1236 -0.2746 -0.1949
H -2.5744 -0.7336 -2.1272
C 1.0903 0.7961 1.8754
S 0.6237 0.7665 -1.4739
H -0.9421 0.9293 -3.3382
C 0.9636 -0.4680 1.0289
H 1.5698 1.5949 1.3114
H 0.1079 1.1495 2.1846
C -1.0954 -0.8248 -0.4772

Structure: 2-ethylthiophene (CCc1cccs1)